# Isomers of C15H20F2N2SSi (calculated, isolated molecules, 298.15 K, from a machine-learned potential, ±1.3 kJ/mol)

isomer,enthalpy above the lowest of these (kJ/mol)
C[C@H](F)[Si@@](C)(c1ncns1)[C@H](F)CCCc1ccccc1,0.0
C[C@H](F)[Si@](C)(c1ncns1)[C@H](F)CCCc1ccccc1,1.7
C[C@H](F)[Si@](C)(c1ncns1)[C@@H](F)CCCc1ccccc1,7.4
C[C@H](F)[Si@@](C)(c1ncns1)[C@@H](F)CCCc1ccccc1,8.3